Calculated heats of reaction (gas phase, 298.15 K, ±2 kJ/mol)

reaction: type; ΔH (kJ/mol)
OCCC1CC(Cl)N=N1 + hydrogen chloride (Cl) = OCCC1CCN=N1 + chlorine (ClCl): reverse of the chlorination of a saturated carbon; 113
CCC1CCN=N1 + methanol (CO) = OCCC1CCN=N1 + methane (C): reverse of the exchange of groups with methane; -32
OC(Cl)CC1CCN=N1 + hydrogen chloride (Cl) = OCCC1CCN=N1 + chlorine (ClCl): reverse of the chlorination of a saturated carbon; 148
C=CC1CCN=N1 + water (O) = OCCC1CCN=N1: reverse of the loss of water; -48
CC1CCN=N1 + ethanol (CCO) = OCCC1CCN=N1 + methane (C): reverse of the exchange of groups with methane; -19
O=CCC1CCN=N1 + hydrogen ([H][H]) = OCCC1CCN=N1: reverse of the loss of hydrogen from the alcohol; -77
[SiH3]C1(Cl)CCN=N1 + hydrogen chloride (Cl) = [SiH3]C1CCN=N1 + chlorine (ClCl): reverse of the chlorination of a saturated carbon; 119
[SiH3]C1CC(Cl)N=N1 + hydrogen chloride (Cl) = [SiH3]C1CCN=N1 + chlorine (ClCl): reverse of the chlorination of a saturated carbon; 119
ClC1CN=NN1Br + hydrogen chloride (Cl) = BrN1CCN=N1 + chlorine (ClCl): reverse of the chlorination of a saturated carbon; 111
ClC1CN(Br)N=N1 + hydrogen chloride (Cl) = BrN1CCN=N1 + chlorine (ClCl): reverse of the chlorination of a saturated carbon; 111
acetylene (C#C) + CC1CN=NN1 = C#CC1CN=NN1 + methane (C): reverse of the exchange of groups with methane; -15
C#CC1(Cl)CN=NN1 + hydrogen chloride (Cl) = C#CC1CN=NN1 + chlorine (ClCl): reverse of the chlorination of a saturated carbon; 122
C#CC1NN=NC1Cl + hydrogen chloride (Cl) = C#CC1CN=NN1 + chlorine (ClCl): reverse of the chlorination of a saturated carbon; 114
C=CC1CN=NN1 = C#CC1CN=NN1 + hydrogen ([H][H]): reverse of the hydrogenation of the C#C bond to C=C; 179
CCC(C)N1CCN=N1 = C1CC(N2CCN=N2)C1 + hydrogen ([H][H]): reverse of the opening of the four-membered ring with hydrogen; 147
ClC1CC(N2CCN=N2)C1 + hydrogen chloride (Cl) = C1CC(N2CCN=N2)C1 + chlorine (ClCl): reverse of the chlorination of a saturated carbon; 130
CCCCN1CCN=N1 = C1CC(N2CCN=N2)C1 + hydrogen ([H][H]): reverse of the opening of the four-membered ring with hydrogen; 137
ClC1CN=NN1C1CCC1 + hydrogen chloride (Cl) = C1CC(N2CCN=N2)C1 + chlorine (ClCl): reverse of the chlorination of a saturated carbon; 137
ClC1(C2CN=NN2)CC1 + hydrogen chloride (Cl) = C1CC1C1CN=NN1 + chlorine (ClCl): reverse of the chlorination of a saturated carbon; 121
CCCC1CN=NN1 = C1CC1C1CN=NN1 + hydrogen ([H][H]): reverse of the opening of the three-membered ring with hydrogen; 148
ClC1CC1C1CN=NN1 + hydrogen chloride (Cl) = C1CC1C1CN=NN1 + chlorine (ClCl): reverse of the chlorination of a saturated carbon; 114
CC(C)C1CN=NN1 = C1CC1C1CN=NN1 + hydrogen ([H][H]): reverse of the opening of the three-membered ring with hydrogen; 155
ClC1CNN=N1 + hydrogen chloride (Cl) = C1CNN=N1 + chlorine (ClCl): reverse of the chlorination of a saturated carbon; 118
ClC1CN=NN1 + hydrogen chloride (Cl) = C1CNN=N1 + chlorine (ClCl): reverse of the chlorination of a saturated carbon; 137
C=C(C)C1(Cl)CN=NN1 + hydrogen chloride (Cl) = C=C(C)C1CN=NN1 + chlorine (ClCl): reverse of the chlorination of a saturated carbon; 133
CC1(C2CN=NN2)CC=CCC1 = C=C(C)C1CN=NN1 + 1,3-butadiene (C=CC=C): reverse of the Diels-Alder reaction with 1,3-butadiene; 158
CC(Br)(CBr)C1CN=NN1 = C=C(C)C1CN=NN1 + bromine (BrBr): reverse of the addition of bromine to the C=C bond; 116
C=CC1CN=NN1 + ethane (CC) = C=C(C)C1CN=NN1 + methane (C): reverse of the exchange of groups with methane; -27
CC(C)(O)C1CN=NN1 = C=C(C)C1CN=NN1 + water (O): reverse of the addition of water to the C=C bond; 61
CC(CO)C1CN=NN1 = C=C(C)C1CN=NN1 + water (O): reverse of the addition of water to the C=C bond; 30
CC(C)(Br)C1CN=NN1 = C=C(C)C1CN=NN1 + hydrogen bromide (Br): reverse of the addition of hydrogen bromide to the C=C bond; 77
CC(CCl)C1CN=NN1 = C=C(C)C1CN=NN1 + hydrogen chloride (Cl): reverse of the addition of hydrogen chloride to the C=C bond; 54
CC(Br)(CBr)N1CCN=N1 = C=C(C)N1CCN=N1 + bromine (BrBr): reverse of the addition of bromine to the C=C bond; 113
CC(CO)N1CCN=N1 = C=C(C)N1CCN=N1 + water (O): reverse of the addition of water to the C=C bond; 15
CC(C)(O)N1CCN=N1 = C=C(C)N1CCN=N1 + water (O): reverse of the addition of water to the C=C bond; 57
CC(C)(Cl)N1CCN=N1 = C=C(C)N1CCN=N1 + hydrogen chloride (Cl): reverse of the addition of hydrogen chloride to the C=C bond; 65
CC(CCl)N1CCN=N1 = C=C(C)N1CCN=N1 + hydrogen chloride (Cl): reverse of the addition of hydrogen chloride to the C=C bond; 35
CC1(N2CCN=N2)CC=CCC1 = C=C(C)N1CCN=N1 + 1,3-butadiene (C=CC=C): reverse of the Diels-Alder reaction with 1,3-butadiene; 149
C=CN1CCN=N1 + ethane (CC) = C=C(C)N1CCN=N1 + methane (C): reverse of the exchange of groups with methane; -27
CC(C)N1CCN=N1 = C=C(C)N1CCN=N1 + hydrogen ([H][H]): reverse of the hydrogenation of the C=C bond; 104
BrCCC1CN=NN1 = C=CC1CN=NN1 + hydrogen bromide (Br): reverse of the addition of hydrogen bromide to the C=C bond; 70
C1=CCC(C2CN=NN2)CC1 = C=CC1CN=NN1 + 1,3-butadiene (C=CC=C): reverse of the Diels-Alder reaction with 1,3-butadiene; 166
OCCC1CN=NN1 = C=CC1CN=NN1 + water (O): reverse of the addition of water to the C=C bond; 42
C=CC1(Cl)CN=NN1 + hydrogen chloride (Cl) = C=CC1CN=NN1 + chlorine (ClCl): reverse of the chlorination of a saturated carbon; 134
CC(O)C1CN=NN1 = C=CC1CN=NN1 + water (O): reverse of the addition of water to the C=C bond; 58
CC(Cl)C1CN=NN1 = C=CC1CN=NN1 + hydrogen chloride (Cl): reverse of the addition of hydrogen chloride to the C=C bond; 74
ClCCC1CN=NN1 = C=CC1CN=NN1 + hydrogen chloride (Cl): reverse of the addition of hydrogen chloride to the C=C bond; 61
BrCC(Br)C1CN=NN1 = C=CC1CN=NN1 + bromine (BrBr): reverse of the addition of bromine to the C=C bond; 117
propyne (C#CC) + CC1CN=NN1 = CC#CC1CN=NN1 + methane (C): reverse of the exchange of groups with methane; -15
CC=CC1CN=NN1 = CC#CC1CN=NN1 + hydrogen ([H][H]): reverse of the hydrogenation of the C#C bond to C=C; 170
CC#CC1(Cl)CN=NN1 + hydrogen chloride (Cl) = CC#CC1CN=NN1 + chlorine (ClCl): reverse of the chlorination of a saturated carbon; 125
ClCC#CC1CN=NN1 + hydrogen chloride (Cl) = CC#CC1CN=NN1 + chlorine (ClCl): reverse of the chlorination of a saturated carbon; 98
ClCC#CN1CCN=N1 + hydrogen chloride (Cl) = CC#CN1CCN=N1 + chlorine (ClCl): reverse of the chlorination of a saturated carbon; 104
CC=CN1CCN=N1 = CC#CN1CCN=N1 + hydrogen ([H][H]): reverse of the hydrogenation of the C#C bond to C=C; 204
C#CN1CCN=N1 + ethane (CC) = CC#CN1CCN=N1 + methane (C): reverse of the exchange of groups with methane; -28
CC#CN1N=NCC1Cl + hydrogen chloride (Cl) = CC#CN1CCN=N1 + chlorine (ClCl): reverse of the chlorination of a saturated carbon; 130